Relaxed molecules: computed positions (Å); atoms in the order of the SMILES, hydrogens last

**C=C[C@H]1C[C@H]1OC(F)(F)F**

C1: at (2.601, 0.044, -0.558)
C2: at (1.314, 0.387, -0.524)
C3: at (0.534, 0.506, 0.719)
C4: at (-0.506, 1.608, 0.829)
C5: at (-0.939, 0.196, 0.734)
O6: at (-1.578, -0.147, -0.480)
C7: at (-1.692, -1.467, -0.701)
F8: at (-2.274, -1.638, -1.874)
F9: at (-0.517, -2.096, -0.716)
F10: at (-2.438, -2.072, 0.231)
H11: at (3.135, -0.024, -1.493)
H12: at (3.148, -0.181, 0.348)
H13: at (0.790, 0.602, -1.448)
H14: at (1.064, 0.245, 1.625)
H15: at (-0.650, 2.207, -0.058)
H16: at (-0.631, 2.122, 1.768)
H17: at (-1.364, -0.294, 1.597)

Bonds of each atom but hydrogen, with their lengths:
C1: C2 1.332, H11 1.079, H12 1.082
C2: C1 1.332, C3 1.472, H13 1.084
C3: C2 1.472, C4 1.519, C5 1.505, H14 1.082
C4: C3 1.519, C5 1.480, H15 1.080, H16 1.078
C5: C3 1.505, C4 1.480, O6 1.414, H17 1.080
O6: C5 1.414, C7 1.343
C7: O6 1.343, F8 1.321, F9 1.333, F10 1.338
F8: C7 1.321
F9: C7 1.333
F10: C7 1.338

Angles: C1–C2–C3 124°, C2–C3–C4 119°, C2–C3–C5 121°, C4–C3–C5 59°, C3–C4–C5 60°, C3–C5–C4 61°, C3–C5–O6 119°, C4–C5–O6 115°, C5–O6–C7 115°, O6–C7–F8 108°, O6–C7–F9 113°, O6–C7–F10 112°, F8–C7–F9 109°, F8–C7–F10 108°, F9–C7–F10 107°

**CC(C)/C=C\C(=O)O**

C1: at (0.200, 1.470, 1.464)
C2: at (-0.268, 0.199, 0.756)
C3: at (-1.653, -0.212, 1.255)
C4: at (-0.332, 0.451, -0.717)
C5: at (0.333, -0.154, -1.710)
C6: at (1.314, -1.242, -1.540)
O7: at (1.689, -1.751, -0.511)
O8: at (1.788, -1.640, -2.743)
H9: at (-0.483, 2.298, 1.264)
H10: at (0.229, 1.313, 2.542)
H11: at (1.195, 1.762, 1.133)
H12: at (0.437, -0.603, 0.954)
H13: at (-2.386, 0.572, 1.050)
H14: at (-1.991, -1.128, 0.774)
H15: at (-1.633, -0.377, 2.332)
H16: at (-1.023, 1.238, -1.010)
H17: at (0.165, 0.151, -2.732)
H18: at (2.419, -2.347, -2.557)

Bonds of each atom but hydrogen, with their lengths:
C1: C2 1.528, H9 1.092, H10 1.090, H11 1.089
C2: C1 1.528, C3 1.528, C4 1.496, H12 1.086
C3: C2 1.528, H13 1.093, H14 1.088, H15 1.090
C4: C2 1.496, C5 1.340, H16 1.088
C5: C4 1.340, C6 1.475, H17 1.080
C6: C5 1.475, O7 1.208, O8 1.353
O7: C6 1.208
O8: C6 1.353, H18 0.966

Angles: C1–C2–C3 110°, C1–C2–C4 109°, C3–C2–C4 109°, C2–C4–C5 129°, C4–C5–C6 125°, C5–C6–O7 128°, C5–C6–O8 110°, O7–C6–O8 122°

**CC(C)CC(O)(O)c1ccc([N+](=O)[O-])cc1**

C1: at (-0.358, -0.040, -3.309)
C2: at (-0.430, -0.546, -1.871)
C3: at (-1.387, -1.730, -1.788)
C4: at (0.984, -0.871, -1.394)
C5: at (1.174, -1.165, 0.094)
O6: at (0.578, -2.374, 0.496)
O7: at (2.574, -1.240, 0.267)
C8: at (0.584, -0.071, 0.964)
C9: at (1.238, 1.160, 1.026)
C10: at (0.714, 2.202, 1.775)
C11: at (-0.475, 1.991, 2.457)
N12: at (-1.039, 3.087, 3.255)
O13: at (-0.426, 4.145, 3.277)
O14: at (-2.086, 2.877, 3.848)
C15: at (-1.145, 0.780, 2.419)
C16: at (-0.608, -0.254, 1.661)
H17: at (0.279, 0.841, -3.389)
H18: at (0.049, -0.811, -3.966)
H19: at (-1.350, 0.222, -3.677)
H20: at (-0.823, 0.263, -1.248)
H21: at (-1.005, -2.568, -2.377)
H22: at (-2.360, -1.457, -2.195)
H23: at (-1.527, -2.075, -0.766)
H24: at (1.377, -1.731, -1.946)
H25: at (1.641, -0.030, -1.625)
H26: at (0.897, -3.056, -0.100)
H27: at (2.733, -1.461, 1.190)
H28: at (2.169, 1.296, 0.494)
H29: at (1.203, 3.161, 1.839)
H30: at (-2.065, 0.660, 2.970)
H31: at (-1.110, -1.207, 1.618)

Bonds of each atom but hydrogen, with their lengths:
C1: C2 1.526, H17 1.090, H18 1.092, H19 1.090
C2: C1 1.526, C3 1.525, C4 1.527, H20 1.094
C3: C2 1.525, H21 1.093, H22 1.089, H23 1.088
C4: C2 1.527, C5 1.529, H24 1.095, H25 1.092
C5: C4 1.529, O6 1.407, O7 1.413, C8 1.517
O6: C5 1.407, H26 0.960
O7: C5 1.413, H27 0.962
C8: C5 1.517, C9 1.395, C16 1.393
C9: C8 1.395, C10 1.386, H28 1.081
C10: C9 1.386, C11 1.387, H29 1.078
C11: C10 1.387, N12 1.468, C15 1.385
N12: C11 1.468, O13 1.223, O14 1.221
O13: N12 1.223
O14: N12 1.221
C15: C11 1.385, C16 1.390, H30 1.079
C16: C8 1.393, C15 1.390, H31 1.078

Angles: C1–C2–C3 110°, C1–C2–C4 109°, C3–C2–C4 114°, C2–C4–C5 117°, C4–C5–O6 113°, C4–C5–O7 105°, C4–C5–C8 112°, O6–C5–O7 110°, O6–C5–C8 107°, O7–C5–C8 111°, C5–C8–C9 119°, C5–C8–C16 122°, C9–C8–C16 120°, C8–C9–C10 121°, C9–C10–C11 118°, C10–C11–N12 119°, C10–C11–C15 122°, N12–C11–C15 119°, C11–N12–O13 118°, C11–N12–O14 118°, O13–N12–O14 125°, C11–C15–C16 119°, C8–C16–C15 120°

**O=C(OCF)OCCCO**

O1: at (0.353, -0.057, -1.377)
C2: at (0.689, 0.751, -0.549)
O3: at (0.807, 2.074, -0.769)
C4: at (0.591, 2.474, -2.094)
F5: at (1.733, 2.283, -2.813)
O6: at (0.995, 0.527, 0.712)
C7: at (0.950, -0.853, 1.149)
C8: at (-0.378, -1.180, 1.794)
C9: at (-1.559, -1.138, 0.838)
O10: at (-1.413, -2.036, -0.242)
H11: at (-0.202, 1.892, -2.551)
H12: at (0.379, 3.537, -2.053)
H13: at (1.763, -0.931, 1.865)
H14: at (1.153, -1.499, 0.299)
H15: at (-0.554, -0.496, 2.626)
H16: at (-0.295, -2.189, 2.205)
H17: at (-2.461, -1.432, 1.371)
H18: at (-1.719, -0.117, 0.475)
H19: at (-0.833, -1.613, -0.884)

Bonds of each atom but hydrogen, with their lengths:
O1: C2 1.205
C2: O1 1.205, O3 1.346, O6 1.317
O3: C2 1.346, C4 1.401
C4: O3 1.401, F5 1.363, H11 1.085, H12 1.085
F5: C4 1.363
O6: C2 1.317, C7 1.448
C7: O6 1.448, C8 1.512, H13 1.086, H14 1.087
C8: C7 1.512, C9 1.520, H15 1.091, H16 1.093
C9: C8 1.520, O10 1.412, H17 1.088, H18 1.095
O10: C9 1.412, H19 0.963

Angles: O1–C2–O3 125°, O1–C2–O6 128°, O3–C2–O6 108°, C2–O3–C4 115°, O3–C4–F5 109°, C2–O6–C7 116°, O6–C7–C8 111°, C7–C8–C9 114°, C8–C9–O10 113°

**C#CC/C(O)=C/c1ccccc1**

C1: at (2.114, 3.342, 1.932)
C2: at (1.003, 2.878, 1.971)
C3: at (-0.344, 2.324, 2.025)
C4: at (-0.574, 1.146, 1.124)
O5: at (-1.864, 0.727, 1.254)
C6: at (0.345, 0.577, 0.334)
C7: at (0.101, -0.584, -0.536)
C8: at (1.051, -1.609, -0.606)
C9: at (0.845, -2.720, -1.411)
C10: at (-0.317, -2.833, -2.167)
C11: at (-1.262, -1.815, -2.124)
C12: at (-1.052, -0.697, -1.322)
H13: at (3.091, 3.755, 1.898)
H14: at (-1.070, 3.096, 1.762)
H15: at (-0.579, 2.021, 3.047)
H16: at (-1.976, -0.089, 0.752)
H17: at (1.349, 0.975, 0.386)
H18: at (1.955, -1.529, -0.015)
H19: at (1.592, -3.501, -1.447)
H20: at (-0.478, -3.698, -2.793)
H21: at (-2.157, -1.879, -2.726)
H22: at (-1.769, 0.114, -1.341)

Bonds of each atom but hydrogen, with their lengths:
C1: C2 1.205, H13 1.061
C2: C1 1.205, C3 1.457
C3: C2 1.457, C4 1.501, H14 1.092, H15 1.092
C4: C3 1.501, O5 1.363, C6 1.339
O5: C4 1.363, H16 0.965
C6: C4 1.339, C7 1.471, H17 1.081
C7: C6 1.471, C8 1.399, C12 1.400
C8: C7 1.399, C9 1.387, H18 1.083
C9: C8 1.387, C10 1.391, H19 1.081
C10: C9 1.391, C11 1.390, H20 1.080
C11: C10 1.390, C12 1.392, H21 1.081
C12: C7 1.400, C11 1.392, H22 1.083

Angles: C1–C2–C3 180°, C2–C3–C4 115°, C3–C4–O5 109°, C3–C4–C6 126°, O5–C4–C6 125°, C4–C6–C7 125°, C6–C7–C8 120°, C6–C7–C12 122°, C8–C7–C12 118°, C7–C8–C9 121°, C8–C9–C10 120°, C9–C10–C11 119°, C10–C11–C12 120°, C7–C12–C11 121°

**NC(=O)[C@H]1C(=O)NC(=O)[C@@H]1Cc1ccccc1**

N1: at (-0.490, 3.742, -0.105)
C2: at (-0.370, 2.670, -0.915)
O3: at (0.024, 2.722, -2.065)
C4: at (-0.690, 1.330, -0.263)
C5: at (-1.903, 1.323, 0.652)
O6: at (-2.199, 2.138, 1.495)
N7: at (-2.616, 0.182, 0.369)
C8: at (-2.095, -0.574, -0.676)
O9: at (-2.534, -1.636, -1.034)
C10: at (-0.934, 0.205, -1.266)
C11: at (0.269, -0.681, -1.605)
C12: at (0.961, -1.234, -0.390)
C13: at (2.096, -0.606, 0.125)
C14: at (2.715, -1.081, 1.277)
C15: at (2.205, -2.198, 1.929)
C16: at (1.079, -2.838, 1.421)
C17: at (0.462, -2.360, 0.271)
H18: at (-0.343, 4.649, -0.512)
H19: at (-1.000, 3.652, 0.760)
H20: at (0.160, 1.086, 0.384)
H21: at (-3.436, -0.091, 0.887)
H22: at (-1.299, 0.646, -2.198)
H23: at (-0.087, -1.493, -2.239)
H24: at (0.965, -0.080, -2.191)
H25: at (2.502, 0.258, -0.387)
H26: at (3.596, -0.584, 1.659)
H27: at (2.684, -2.570, 2.823)
H28: at (0.684, -3.712, 1.918)
H29: at (-0.410, -2.864, -0.125)

Bonds of each atom but hydrogen, with their lengths:
N1: C2 1.349, H18 1.005, H19 1.008
C2: N1 1.349, O3 1.217, C4 1.524
O3: C2 1.217
C4: C2 1.524, C5 1.519, C10 1.527, H20 1.096
C5: C4 1.519, O6 1.209, N7 1.375
O6: C5 1.209
N7: C5 1.375, C8 1.391, H21 1.008
C8: N7 1.391, O9 1.204, C10 1.518
O9: C8 1.204
C10: C4 1.527, C8 1.518, C11 1.532, H22 1.094
C11: C10 1.532, C12 1.504, H23 1.090, H24 1.090
C12: C11 1.504, C13 1.396, C17 1.398
C13: C12 1.396, C14 1.391, H25 1.083
C14: C13 1.391, C15 1.390, H26 1.081
C15: C14 1.390, C16 1.391, H27 1.080
C16: C15 1.391, C17 1.390, H28 1.080
C17: C12 1.398, C16 1.390, H29 1.082

Angles: N1–C2–O3 124°, N1–C2–C4 115°, O3–C2–C4 121°, C2–C4–C5 115°, C2–C4–C10 114°, C5–C4–C10 105°, C4–C5–O6 128°, C4–C5–N7 107°, O6–C5–N7 125°, C5–N7–C8 114°, N7–C8–O9 124°, N7–C8–C10 107°, O9–C8–C10 128°, C4–C10–C8 104°, C4–C10–C11 116°, C8–C10–C11 113°, C10–C11–C12 113°, C11–C12–C13 120°, C11–C12–C17 121°, C13–C12–C17 119°, C12–C13–C14 121°, C13–C14–C15 120°, C14–C15–C16 120°, C15–C16–C17 120°, C12–C17–C16 121°